Conformers of CS(=O)(=O)c1ccccc1[C@H](O)c1ccccn1 (computed, isolated molecules, atoms numbered as in the SMILES, hydrogens last, from a machine-learned potential, ±0.1 kcal/mol):

conformer: shape | relative energy (kcal/mol)
1: C1-S2-C5-C6 -108°; C9-C10-C11-O12 54°; C10-C11-O12-H27 -114°; C10-C11-C13-C14 -69°; hydrogen bond O12-H···N18 1.94 Å | 0.00
2: C1-S2-C5-C6 104°; C9-C10-C11-O12 92°; C10-C11-O12-H27 74°; C10-C11-C13-C14 114°; hydrogen bond O12-H···O3 2.02 Å | 1.08
3: C1-S2-C5-C6 -93°; C9-C10-C11-O12 -112°; C10-C11-O12-H27 -63°; C10-C11-C13-C14 135°; hydrogen bond O12-H···O3 1.82 Å | 1.61